## Bonds broken and formed (computed, isolated molecules, 298.15 K, bond dissociation enthalpies in kcal/mol, machine-learned potential, ±0.6 kcal/mol)

N#CC1(Cl)CCCSC1 + CCl -> C + N#CC1(Cl)CSCC(Cl)C1; broken H-C in N#CC1(Cl)CCCSC1 98.6, C-Cl in CCl 83.6; formed H-C in C 104.7, C-Cl in N#CC1(Cl)CSCC(Cl)C1 83.3; ΔH 182.2 - 188.0 = -5.8 kcal/mol

O=C(Cc1ccncc1)OCCl + ClCl -> Cl + O=C(OCCl)C(Cl)c1ccncc1; broken H-C in O=C(Cc1ccncc1)OCCl 87.2, Cl-Cl in ClCl 57.8; formed H-Cl in Cl 103.0, C-Cl in O=C(OCCl)C(Cl)c1ccncc1 66.2; ΔH 145.0 - 169.2 = -24.2 kcal/mol